Computed bonds broken and formed (isolated molecules, 298.15 K, bond dissociation enthalpies in kcal/mol, ±0.6 kcal/mol)

C=CS(=O)(=O)CCOC(C)=O + CCl -> C=CS(=O)(=O)CCOC + CC(=O)Cl: ΔH 14.5 kcal/mol
  broken: O-C in C=CS(=O)(=O)CCOC(C)=O 100.3, C-Cl in CCl 83.6
  formed: O-C in C=CS(=O)(=O)CCOC 85.2, C-Cl in CC(=O)Cl 84.2